Computed effects of one substituent (gas phase, 298.15 K, from a machine-learned potential, ±0.5 kcal/mol)

Addition of bromine to the C=C bond with BrBr:

substituent,molecule,product,reaction enthalpy (kcal/mol)
formyl,C=CC(C=O)OC#N,N#COC(C=O)C(Br)CBr,-24.8
carbamoyl,C=CC(OC#N)C(N)=O,N#COC(C(N)=O)C(Br)CBr,-28.1
aminomethyl,C=CC(CN)OC#N,N#COC(CN)C(Br)CBr,-27.9
acetoxy,C=CC(OC#N)OC(C)=O,CC(=O)OC(OC#N)C(Br)CBr,-26.4
fluoro,C=CC(F)OC#N,N#COC(F)C(Br)CBr,-26.1

Bond dissociation enthalpy:

substituent,molecule,product,bond dissociation enthalpy (kcal/mol)
carboxy,COC1CCN(C(=O)O)CC1,COC1[CH]CN(C(=O)O)CC1 + [H],101.4
methylthio,COC1CCN(SC)CC1,COC1[CH]CN(SC)CC1 + [H],101.1
acetyl,COC1CCN(C(C)=O)CC1,COC1[CH]CN(C(C)=O)CC1 + [H],100.8
cyano,COC1CCN(C#N)CC1,COC1[CH]CN(C#N)CC1 + [H],101.3
carbamoyl,COC1CCN(C(N)=O)CC1,COC1[CH]CN(C(N)=O)CC1 + [H],100.3

Deprotonation enthalpy:

substituent,molecule,product,deprotonation enthalpy (kcal/mol)
methoxymethyl,COCCC(=O)OC(C)=O,[CH2-]C(=O)OC(=O)CCOC,354.2
cyclopropyl,CC(=O)OC(=O)CC1CC1,[CH2-]C(=O)OC(=O)CC1CC1,354.6
2-hydroxyethyl,CC(=O)OC(=O)CCCO,[CH2-]C(=O)OC(=O)CCCO,345.5
cyanomethyl,CC(=O)OC(=O)CCC#N,[CH2-]C(=O)OC(=O)CCC#N,346.5
cyano,CC(=O)OC(=O)CC#N,[CH2-]C(=O)OC(=O)CC#N,342.9